Computed enthalpies of isomers (isolated molecules, 298.15 K)

C9H16S (±0.2 kcal/mol)

isomer	enthalpy above the lowest of these (kcal/mol)
CS/C=C/C1CCCCC1	0.3
CS/C=C\C1CCCCC1	0.0

C7H9ClF2 (±0.5 kcal/mol)

isomer	enthalpy above the lowest of these (kcal/mol)
C#CCCC[C@H](Cl)C(F)F	30.8
CC#CCC[C@H](Cl)C(F)F	26.8
FC(F)/C(=C/CCl)C1CC1	26.7
FC(F)/C=C(/CCl)C1CC1	26.6
FC(F)/C=C/[C@H]1C[C@@H]1CCl	24.6
FC(F)[C@H]1CCC=C1CCl	0.0

C11H16N2 (±0.2 kcal/mol)

isomer	enthalpy above the lowest of these (kcal/mol)
CCN(C)/C=C\c1ccc(N)cc1	3.8
CCN(C)/C=C/c1ccc(N)cc1	0.0

C6H7ClN2O2S3 (±0.2 kcal/mol)

isomer	enthalpy above the lowest of these (kcal/mol)
N#C[C@H]1CS[C@H]2S[C@]2(Cl)[C@@H]1S(N)(=O)=O	25.5
N#C[C@H]1CS[C@H]2S[C@@]2(Cl)[C@@H]1S(N)(=O)=O	1.3
N#C[C@H]1CS[C@H]2S[C@@]2(Cl)[C@H]1S(N)(=O)=O	0.1
N#C[C@H]1CS[C@@H]2S[C@]2(Cl)[C@@H]1S(N)(=O)=O	0.0

C11H10N6O3 (±0.3 kcal/mol)

isomer	enthalpy above the lowest of these (kcal/mol)
N#CO/N=C(\OCc1ccccc1CO)n1ncnn1	0.8
N#CO/N=C(/OCc1ccccc1CO)n1ncnn1	0.0

C8H9ClO2 (±0.2 kcal/mol)

isomer	enthalpy above the lowest of these (kcal/mol)
CC#C/C=C\C(=O)OCCCl	2.3
CC#C/C=C/C(=O)OCCCl	0.0

C7H13NOS (±0.2 kcal/mol)

isomer	enthalpy above the lowest of these (kcal/mol)
C1N[C@H]2CCSC[C@H]2CO1	5.6
C1N[C@H]2CCSC[C@@H]2CO1	0.0

C15H21F3N4O2 (±1 kcal/mol)

isomer	enthalpy above the lowest of these (kcal/mol)
CCO[C@H]1CCC[C@]2(OC(F)(F)F)CCC[C@@]12/N=N/c1cn[nH]c1	71.8
CC(=O)N[C@]1(N)Cc2cc(NC(C)(C)C)cnc2[C@@H]1OC(F)(F)F	6.9
C[C@H]1C[C@@H](OC(F)(F)F)C[C@H]2C[C@H](NC(=O)n3cncn3)CC[C@H]21	0.0